# Bonds broken and formed, computed (gas phase, 298.15 K, bond dissociation enthalpies in kcal/mol, from a machine-learned potential, ±0.6 kcal/mol)

CCC1CC(NC(C)=O)C(=O)O1 + O -> CC(=O)NC1CC(CCO)OC1=O + [H][H]: ΔH 21.5 kcal/mol
  broken: C-H in CCC1CC(NC(C)=O)C(=O)O1 102.0, O-H in O 118.6
  formed: C-O in CC(=O)NC1CC(CCO)OC1=O 95.0, H-H in [H][H] 104.1

CCC1CC(NC(C)=O)OC1=O + [H][H] -> C + CC(=O)NC1CC(C)C(=O)O1: ΔH -12.8 kcal/mol
  broken: C-C in CCC1CC(NC(C)=O)OC1=O 90.1, H-H in [H][H] 104.1
  formed: C-H in C 104.7, C-H in CC(=O)NC1CC(C)C(=O)O1 102.3

CCC1CC(OC(C)=O)C(=O)O1 + Cl -> CCl + CCC1CC(OC=O)C(=O)O1: ΔH 15.2 kcal/mol
  broken: C-C in CCC1CC(OC(C)=O)C(=O)O1 96.0, Cl-H in Cl 103.0
  formed: C-Cl in CCl 83.6, C-H in CCC1CC(OC=O)C(=O)O1 100.2

CCC1CC(S(C)(=O)=O)OC1=O + Cl -> CS(=O)(=O)C1CC(Cl)C(=O)O1 + CC: ΔH 12.2 kcal/mol
  broken: C-C in CCC1CC(S(C)(=O)=O)OC1=O 85.2, Cl-H in Cl 103.0
  formed: C-Cl in CS(=O)(=O)C1CC(Cl)C(=O)O1 75.0, C-H in CC 101.0